## Vibrations, calculated (isolated molecules, harmonic)

### C[C@@H]1COC(=O)[C@@H]1N, C5H9NO2

Harmonic vibrations (cm^-1): 98, 188, 205, 242, 268, 287, 360, 482, 526, 604, 710, 734, 819, 854, 915, 954, 979, 1023, 1065, 1089, 1144, 1180, 1202, 1242, 1270, 1289, 1322, 1380, 1395, 1418, 1437, 1506, 1518, 1530, 1673, 1848, 3034, 3035, 3058, 3091, 3113, 3129, 3132, 3504, 3582
Zero-point energy: 3.932 eV
Entropy at 298.15 K (vibrations below 60 cm^-1 counted as 60): 357.9 J/(mol K)
Rotational constants (GHz): 2.671, 2.311, 1.527

### CN(CC#N)c1cc(C(F)F)c(C=O)cn1, C10H9F2N3O

Harmonic vibrations (cm^-1): 27, 36, 49, 84, 111, 125, 147, 169, 189, 198, 249, 280, 300, 325, 343, 362, 408, 466, 469, 493, 562, 595, 622, 646, 714, 760, 781, 852, 889, 903, 926, 959, 976, 1020, 1037, 1095, 1111, 1149, 1155, 1199, 1250, 1262, 1286, 1322, 1330, 1372, 1381, 1396, 1408, 1436, 1452, 1461, 1490, 1506, 1530, 1553, 1599, 1658, 1746, 2290, 2938, 3025, 3090, 3112, 3148, 3159, 3160, 3161, 3250
Zero-point energy: 4.994 eV
Entropy at 298.15 K (vibrations below 60 cm^-1 counted as 60): 515.9 J/(mol K)
Rotational constants (GHz): 0.967, 0.309, 0.259